Relaxed molecules: calculated positions (Å); atoms in the order of the SMILES, hydrogens last

**CC(=O)C/C=[N+](\C)[O-]**

Positions:
C1 1.965 -0.759 -1.173
C2 1.418 -0.128 0.078
O3 1.699 -0.529 1.186
C4 0.465 1.047 -0.110
C5 -0.865 0.599 -0.636
N6 -1.789 0.018 0.085
C7 -1.616 -0.250 1.521
O8 -2.912 -0.345 -0.384
H9 2.663 -0.066 -1.644
H10 1.162 -0.949 -1.886
H11 2.479 -1.683 -0.931
H12 0.890 1.734 -0.841
H13 0.381 1.572 0.840
H14 -1.135 0.722 -1.674
H15 -0.606 -0.044 1.855
H16 -1.856 -1.298 1.667
H17 -2.344 0.361 2.047

Bonds of each atom but hydrogen, with their lengths:
C1: C2 1.504, H9 1.091, H10 1.091, H11 1.085
C2: C1 1.504, O3 1.211, C4 1.525
O3: C2 1.211
C4: C2 1.525, C5 1.499, H12 1.089, H13 1.089
C5: C4 1.499, N6 1.308, H14 1.080
N6: C5 1.308, C7 1.471, O8 1.270
C7: N6 1.471, H15 1.084, H16 1.085, H17 1.086
O8: N6 1.270

Double bonds: C2=O3, C5=N6

Angles: C1–C2–O3 123°, C1–C2–C4 117°, O3–C2–C4 121°, C2–C4–C5 112°, C4–C5–N6 124°, C5–N6–C7 122°, C5–N6–O8 123°, C7–N6–O8 114°

**COO/C=C\CC(F)(F)F**

Positions:
C1 -1.091 -1.987 -1.410
O2 0.232 -2.421 -1.141
O3 0.667 -1.653 0.018
C4 1.357 -0.575 -0.462
C5 1.290 0.606 0.146
C6 0.401 0.887 1.317
C7 -0.588 1.982 1.016
F8 -1.415 1.648 0.018
F9 0.018 3.123 0.661
F10 -1.347 2.253 2.084
H11 -1.751 -2.220 -0.576
H12 -1.116 -0.920 -1.627
H13 -1.388 -2.552 -2.291
H14 1.986 -0.782 -1.317
H15 1.932 1.395 -0.217
H16 0.976 1.214 2.184
H17 -0.166 0.003 1.597

Bonds of each atom but hydrogen, with their lengths:
C1: O2 1.418, H11 1.089, H12 1.089, H13 1.088
O2: C1 1.418, O3 1.457
O3: O2 1.457, C4 1.367
C4: O3 1.367, C5 1.330, H14 1.081
C5: C4 1.330, C6 1.497, H15 1.080
C6: C5 1.497, C7 1.506, H16 1.091, H17 1.087
C7: C6 1.506, F8 1.338, F9 1.340, F10 1.338
F8: C7 1.338
F9: C7 1.340
F10: C7 1.338

Double bond: C4=C5

Angles: C1–O2–O3 106°, O2–O3–C4 107°, O3–C4–C5 121°, C4–C5–C6 124°, C5–C6–C7 112°, C6–C7–F8 112°, C6–C7–F9 112°, C6–C7–F10 111°, F8–C7–F9 107°, F8–C7–F10 107°, F9–C7–F10 107°

**O=[N+]([O-])c1ccc(Cc2ccccc2)[nH]1**

Positions:
O1 -0.842 1.826 3.094
N2 0.255 2.337 2.862
O3 0.879 3.046 3.638
C4 0.831 2.075 1.593
C5 2.031 2.477 1.059
C6 2.092 1.893 -0.226
C7 0.931 1.164 -0.422
C8 0.454 0.383 -1.606
C9 -0.329 -0.841 -1.203
C10 0.330 -1.969 -0.711
C11 -0.389 -3.079 -0.290
C12 -1.780 -3.074 -0.349
C13 -2.445 -1.955 -0.833
C14 -1.720 -0.845 -1.259
N15 0.170 1.288 0.699
H16 2.753 3.105 1.548
H17 2.892 1.992 -0.939
H18 1.324 0.103 -2.200
H19 -0.170 1.020 -2.236
H20 1.411 -1.972 -0.656
H21 0.134 -3.947 0.087
H22 -2.340 -3.937 -0.018
H23 -3.525 -1.945 -0.884
H24 -2.241 0.024 -1.642
H25 -0.706 0.831 0.893

Bonds of each atom but hydrogen, with their lengths:
O1: N2 1.232
N2: O1 1.232, O3 1.222, C4 1.418
O3: N2 1.222
C4: N2 1.418, C5 1.374, N15 1.362
C5: C4 1.374, C6 1.413, H16 1.075
C6: C5 1.413, C7 1.385, H17 1.076
C7: C6 1.385, C8 1.496, N15 1.361
C8: C7 1.496, C9 1.508, H18 1.090, H19 1.092
C9: C8 1.508, C10 1.396, C14 1.392
C10: C9 1.396, C11 1.388, H20 1.082
C11: C10 1.388, C12 1.392, H21 1.081
C12: C11 1.392, C13 1.389, H22 1.081
C13: C12 1.389, C14 1.393, H23 1.081
C14: C9 1.392, C13 1.393, H24 1.083
N15: C4 1.362, C7 1.361, H25 1.007

Double bond: O1=N2
Aromatic bonds: C4:C5, C4:N15, C5:C6, C6:C7, C7:N15, C9:C10, C9:C14, C10:C11, C11:C12, C12:C13, C13:C14

Angles: O1–N2–O3 125°, O1–N2–C4 117°, O3–N2–C4 118°, N2–C4–C5 130°, N2–C4–N15 120°, C5–C4–N15 110°, C4–C5–C6 106°, C5–C6–C7 108°, C6–C7–C8 131°, C6–C7–N15 108°, C8–C7–N15 121°, C7–C8–C9 112°, C8–C9–C10 120°, C8–C9–C14 121°, C10–C9–C14 119°, C9–C10–C11 121°, C10–C11–C12 120°, C11–C12–C13 120°, C12–C13–C14 120°, C9–C14–C13 121°, C4–N15–C7 109°

**COCCC(=O)C(=O)CCCl**

Positions:
C1 -2.463 0.086 -0.798
O2 -1.505 0.727 0.018
C3 -0.780 1.711 -0.695
C4 0.278 2.237 0.259
C5 0.882 1.098 1.040
O6 1.091 1.127 2.231
C7 1.289 -0.147 0.255
O8 1.706 -0.034 -0.876
C9 1.226 -1.458 0.998
C10 1.358 -2.646 0.079
Cl11 -0.125 -2.857 -0.900
H12 -2.960 -0.660 -0.186
H13 -3.200 0.803 -1.169
H14 -1.982 -0.408 -1.647
H15 -0.316 1.262 -1.577
H16 -1.444 2.516 -1.023
H17 1.066 2.740 -0.304
H18 -0.141 2.933 0.983
H19 0.305 -1.496 1.578
H20 2.045 -1.452 1.724
H21 2.174 -2.514 -0.624
H22 1.493 -3.567 0.636

Bonds of each atom but hydrogen, with their lengths:
C1: O2 1.412, H12 1.085, H13 1.093, H14 1.094
O2: C1 1.412, C3 1.415
C3: O2 1.415, C4 1.519, H15 1.093, H16 1.094
C4: C3 1.519, C5 1.507, H17 1.091, H18 1.088
C5: C4 1.507, O6 1.210, C7 1.527
O6: C5 1.210
C7: C5 1.527, O8 1.211, C9 1.508
O8: C7 1.211
C9: C7 1.508, C10 1.508, H19 1.089, H20 1.094
C10: C9 1.508, Cl11 1.789, H21 1.085, H22 1.085
Cl11: C10 1.789

Double bonds: C5=O6, C7=O8

Angles: C1–O2–C3 112°, O2–C3–C4 106°, C3–C4–C5 110°, C4–C5–O6 124°, C4–C5–C7 117°, O6–C5–C7 119°, C5–C7–O8 120°, C5–C7–C9 116°, O8–C7–C9 124°, C7–C9–C10 112°, C9–C10–Cl11 111°

**C=C/C=C(/F)C=O**

Positions:
C1 -1.527 1.015 -1.450
C2 -0.882 0.458 -0.416
C3 0.479 -0.017 -0.547
C4 1.203 -0.585 0.428
F5 2.465 -0.980 0.158
C6 0.839 -0.868 1.828
O7 -0.237 -0.622 2.326
H8 -2.541 1.370 -1.351
H9 -1.050 1.125 -2.416
H10 -1.362 0.351 0.545
H11 0.962 0.091 -1.511
H12 1.651 -1.339 2.405

Bonds of each atom but hydrogen, with their lengths:
C1: C2 1.340, H8 1.079, H9 1.083
C2: C1 1.340, C3 1.447, H10 1.080
C3: C2 1.447, C4 1.341, H11 1.084
C4: C3 1.341, F5 1.350, C6 1.474
F5: C4 1.350
C6: C4 1.474, O7 1.211, H12 1.102
O7: C6 1.211

Double bonds: C1=C2, C3=C4, C6=O7

Angles: C1–C2–C3 121°, C2–C3–C4 126°, C3–C4–F5 119°, C3–C4–C6 130°, F5–C4–C6 111°, C4–C6–O7 125°

**C[S@](=O)[C@H]1CC[C@H](c2ccncc2)C1**

Positions:
C1 -1.635 0.520 -4.042
S2 -1.350 -0.687 -2.743
O3 -2.523 -0.614 -1.834
C4 0.013 0.182 -1.909
C5 -0.448 1.516 -1.286
C6 -0.031 1.437 0.185
C7 -0.143 -0.056 0.503
C8 0.473 -0.489 1.801
C9 -0.267 -1.194 2.746
C10 0.338 -1.591 3.934
N11 1.610 -1.336 4.242
C12 2.317 -0.658 3.332
C13 1.804 -0.221 2.119
C14 0.496 -0.692 -0.737
H15 -0.768 0.551 -4.701
H16 -1.832 1.495 -3.601
H17 -2.508 0.178 -4.591
H18 0.785 0.301 -2.670
H19 -0.026 2.376 -1.802
H20 -1.536 1.578 -1.342
H21 -0.652 2.053 0.833
H22 1.006 1.759 0.307
H23 -1.202 -0.324 0.507
H24 -1.305 -1.435 2.559
H25 -0.229 -2.140 4.675
H26 3.349 -0.453 3.590
H27 2.444 0.322 1.436
H28 1.583 -0.632 -0.660
H29 0.232 -1.744 -0.853

Bonds of each atom but hydrogen, with their lengths:
C1: S2 1.796, H15 1.089, H16 1.088, H17 1.087
S2: C1 1.796, O3 1.486, C4 1.819
O3: S2 1.486
C4: S2 1.819, C5 1.543, C14 1.540, H18 1.091
C5: C4 1.543, C6 1.531, H19 1.088, H20 1.091
C6: C5 1.531, C7 1.531, H21 1.089, H22 1.093
C7: C6 1.531, C8 1.501, C14 1.533, H23 1.092
C8: C7 1.501, C9 1.392, C13 1.394
C9: C8 1.392, C10 1.391, H24 1.082
C10: C9 1.391, N11 1.333, H25 1.083
N11: C10 1.333, C12 1.337
C12: N11 1.337, C13 1.388, H26 1.083
C13: C8 1.394, C12 1.388, H27 1.082
C14: C4 1.540, C7 1.533, H28 1.091, H29 1.091

Double bond: S2=O3
Aromatic bonds: C8:C9, C8:C13, C9:C10, C10:N11, N11:C12, C12:C13

Angles: C1–S2–O3 107°, C1–S2–C4 97°, O3–S2–C4 107°, S2–C4–C5 112°, S2–C4–C14 108°, C5–C4–C14 106°, C4–C5–C6 105°, C5–C6–C7 103°, C6–C7–C8 116°, C6–C7–C14 102°, C8–C7–C14 114°, C7–C8–C9 121°, C7–C8–C13 122°, C9–C8–C13 117°, C8–C9–C10 120°, C9–C10–N11 124°, C10–N11–C12 116°, N11–C12–C13 124°, C8–C13–C12 119°, C4–C14–C7 104°